Geometry, calculated (isolated molecules, Å, at the energy minimum):

C1CO[C@@H]2NCN[C@H]2C1, C6H12N2O:

Rotational constants (GHz): 3.145, 1.489, 1.088

21
C6H12N2O
C -2.0796 0.3040 -0.3667
C -1.3291 1.6280 -0.5059
O 0.0097 1.4669 -0.9662
C 0.6801 0.6346 -0.0470
N 2.0599 0.3857 -0.3706
C 2.3059 -1.0418 -0.0324
N 1.0972 -1.5767 0.6086
C 0.0773 -0.7615 -0.0394
C -1.3249 -0.7048 0.5107
H -3.0710 0.5057 0.0416
H -2.2171 -0.1246 -1.3610
H -1.8195 2.2742 -1.2297
H -1.3159 2.1451 0.4628
H 0.5613 1.0883 0.9532
H 2.6793 0.9986 0.1353
H 3.1767 -1.1591 0.6085
H 2.4712 -1.5996 -0.9529
H 1.1185 -1.3434 1.5970
H 0.0351 -1.0779 -1.0871
H -1.3050 -0.3618 1.5498
H -1.8101 -1.6801 0.4912

C1CO[C@@H]2NCO[C@H]2C1, C6H11NO2:

Rotational constants (GHz): 3.181, 1.516, 1.101

20
C6H11NO2
C 0.0245 0.2064 -2.0184
C 1.4364 0.2667 -1.4352
O 1.5872 -0.4865 -0.2279
C 0.6422 -0.0194 0.6827
N 0.6659 -0.6906 1.9669
C -0.6513 -0.3438 2.4859
O -1.5304 -0.0234 1.3724
C -0.7735 -0.2610 0.2035
C -1.0539 0.6031 -0.9970
H -0.0120 0.8596 -2.8910
H -0.1687 -0.8102 -2.3661
H 2.1597 -0.1470 -2.1327
H 1.7082 1.3090 -1.2314
H 0.7786 1.0585 0.8577
H 0.7030 -1.6874 1.7814
H -1.0651 -1.1686 3.0623
H -0.5932 0.5501 3.1036
H -0.8443 -1.3176 -0.0923
H -0.9612 1.6559 -0.7221
H -2.0523 0.4464 -1.4021

C1CO[C@@H]2OC[C@H]2C1, C6H10O2:

Rotational constants (GHz): 3.768, 2.049, 1.441

18
C6H10O2
C 0.1517 -0.9287 -1.3768
C -0.9862 0.0934 -1.5715
O -0.8065 1.3407 -0.8769
C -0.5859 0.9533 0.4359
O -0.2240 1.9148 1.4211
C 0.6282 0.8762 2.0194
C 0.6844 0.1874 0.6471
C 0.5225 -1.2096 0.0982
H 1.0416 -0.5558 -1.8869
H -0.1502 -1.8456 -1.8855
H -1.0760 0.3516 -2.6227
H -1.9328 -0.3508 -1.2427
H -1.4695 0.3956 0.7931
H 1.5439 1.2983 2.4215
H 0.0777 0.3324 2.7888
H 1.4513 0.7131 0.0768
H -0.2871 -1.7379 0.6063
H 1.4168 -1.8285 0.1546